# Dog cut from silver, Ag56, calculated

Root-mean-square spreads of the atoms along three axes (Å): as cut 6.1 × 3.0 × 1.8, relaxed 3.7 × 2.6 × 2.0

Energy released: 17.0 eV, error not measured

As cut (Å):
Ag (-10.18, 0.01, 2.04); Ag (-10.16, 2.04, -0.04); Ag (-8.14, -0.00, -4.06); Ag (-8.14, 0.00, 0.01); Ag (-8.11, 2.01, -6.09); Ag (-8.07, 2.02, -2.02); Ag (-8.09, 2.04, 2.02); Ag (-8.11, 4.06, -4.05); Ag (-8.14, 4.07, -0.01); Ag (-6.09, -2.05, -4.10); Ag (-6.07, -2.02, -0.01); Ag (-6.07, 0.00, -6.11); Ag (-6.07, -0.00, -2.00); Ag (-6.06, 0.04, 2.03); Ag (-6.11, 2.04, -4.08); Ag (-6.10, 2.01, 0.02); Ag (-6.08, 4.06, -6.10); Ag (-6.10, 4.05, -2.03); Ag (-4.07, 0.01, 0.01); Ag (-4.06, 2.04, -2.03); Ag (-4.07, 2.03, 2.05); Ag (-4.05, 4.05, 0.01); Ag (-1.99, -0.03, -2.03); Ag (-2.03, -0.01, 2.03); Ag (-2.02, 2.05, 0.03); Ag (0.02, 0.05, -0.02); Ag (0.05, 2.03, -2.00); Ag (0.00, 2.05, 2.02); Ag (-0.01, 4.05, -0.03); Ag (2.08, 0.03, -2.04); Ag (2.07, -0.03, 1.99); Ag (2.04, 2.02, 0.01); Ag (4.07, -2.05, -6.11); Ag (4.08, -2.02, -2.02); Ag (4.06, 0.03, -4.06); Ag (4.07, 0.03, 0.01); Ag (4.09, 2.03, -6.06); Ag (4.11, 2.00, -2.06); Ag (4.06, 2.08, 1.98); Ag (4.05, 4.04, -4.03); Ag (4.05, 4.08, -0.01); Ag (6.07, -2.04, -4.06); Ag (6.11, -2.05, 0.01); Ag (6.11, -0.01, -6.09); Ag (6.10, -0.00, -2.02); Ag (6.08, 0.01, 2.03); Ag (6.05, 2.04, -4.05); Ag (6.07, 2.03, 0.00); Ag (6.10, 2.02, 4.06); Ag (6.07, 3.99, -6.07); Ag (6.10, 4.07, -2.03); Ag (8.11, 0.01, 4.05); Ag (8.11, 2.02, 2.02); Ag (8.12, 2.07, 6.08); Ag (10.18, 0.01, 6.06); Ag (10.15, 2.01, 4.07)

Relaxed (Å):
Ag (-6.13, 1.04, 3.25); Ag (-6.00, 2.31, 0.87); Ag (-6.42, 0.78, -1.48); Ag (-5.66, -0.47, 0.84); Ag (-5.19, 1.77, -3.68); Ag (-5.37, 3.42, -1.55); Ag (-4.44, 3.44, 2.93); Ag (-4.59, 4.58, -3.92); Ag (-5.11, 5.06, 0.71); Ag (-1.86, -1.52, -1.79); Ag (-4.72, -1.51, -1.70); Ag (-3.06, 0.08, -3.85); Ag (-3.67, 0.86, -1.18); Ag (-3.67, 0.89, 2.21); Ag (-2.64, 2.99, -2.99); Ag (-3.34, 3.02, 0.36); Ag (-3.47, 2.55, -5.61); Ag (-3.19, 5.20, -1.43); Ag (-3.04, -1.32, 0.70); Ag (-0.91, 3.58, -0.70); Ag (-1.70, 2.82, 2.65); Ag (-2.31, 5.29, 1.31); Ag (-0.94, 1.05, -2.17); Ag (-1.25, -0.24, 2.89); Ag (-1.33, 0.98, 0.49); Ag (-0.31, -1.66, 0.59); Ag (-0.99, 1.70, -4.97); Ag (0.78, 1.73, 2.21); Ag (0.31, 4.46, 1.57); Ag (-0.51, -0.99, -4.19); Ag (1.43, -0.85, 2.55); Ag (1.37, 1.68, -0.72); Ag (4.84, -0.90, -4.44); Ag (3.78, -2.50, -2.21); Ag (2.22, -1.45, -4.28); Ag (0.99, -1.04, -1.76); Ag (1.12, 0.23, -6.20); Ag (1.41, 1.10, -3.57); Ag (2.77, 3.36, 1.46); Ag (0.18, 3.61, -3.17); Ag (1.75, 4.44, -0.95); Ag (6.31, -0.96, -2.25); Ag (2.43, -2.17, 0.28); Ag (3.57, 1.33, -5.23); Ag (3.56, 0.18, -1.97); Ag (3.41, 0.53, 0.79); Ag (5.45, 1.71, -3.16); Ag (4.09, 2.84, -0.90); Ag (3.38, 1.19, 3.35); Ag (1.40, 3.02, -5.61); Ag (3.01, 3.35, -3.31); Ag (5.36, 2.70, 1.64); Ag (6.06, 1.03, -0.45); Ag (3.96, -1.68, 2.60); Ag (5.14, -1.63, 0.10); Ag (5.93, 0.12, 2.18)

* * *

# Horse cut from diamond, C50H58, heated, 1.5 ps at each temperature

| temperature (K) | bonds left from before heating | pieces | outcome |
| --- | --- | --- | --- |
| 300 | 100% | 1 | holds its shape |
| 700 | 100% | 1 | holds its shape |
| 1100 | 100% | 1 | holds its shape |
| 1600 | 100% | 1 | holds its shape |
| 2200 | 100% | 1 | holds its shape |

* * *

# Stick-man cut from silicon carbide, C27H62Si27, heated, 1.5 ps at each temperature

| temperature (K) | bonds left from before heating | pieces | outcome |
| --- | --- | --- | --- |
| 300 | 100% | 1 | holds its shape |
| 700 | 100% | 1 | holds its shape |
| 1100 | 100% | 1 | holds its shape |
| 1600 | 100% | 1 | holds its shape |
| 2200 | 100% | 1 | holds its shape |

* * *

# Stool cut from calcium oxide, Ca16O16

Root-mean-square spreads of the atoms along three axes (Å): as cut 2.9 × 2.8 × 2.4, relaxed 2.6 × 2.0 × 1.6

Energy released: 35.0 eV, ±2%